Reaction enthalpies from bond strengths, calculated (gas phase, 298.15 K, bond dissociation enthalpies in kcal/mol, machine-learned potential, ±0.5 kcal/mol)

O=C(O)C(CBr)C1CO1 + bromine, BrBr -> bromooxirane, BrC1CO1 + O=C(O)C(Br)CBr; broken C-C in O=C(O)C(CBr)C1CO1 87.9, Br-Br in bromine, BrBr 46.0; formed C-Br in bromooxirane, BrC1CO1 74.2, C-Br in O=C(O)C(Br)CBr 60.4; ΔH 133.9 - 134.6 = -0.7 kcal/mol